Vibrations, calculated (gas phase, harmonic)

O[C@@H]1CCCN[C@@]1(OCc1nnns1)C(F)(F)F, C8H11F3N4O2S

Vibrational wavenumbers, cm⁻¹: 20, 27, 57, 67, 98, 113, 156, 165, 195, 238, 244, 261, 302, 320, 333, 363, 371, 424, 440, 455, 486, 538, 547, 568, 580, 604, 641, 655, 690, 705, 723, 740, 789, 864, 901, 915, 932, 968, 1012, 1029, 1040, 1045, 1098, 1107, 1117, 1135, 1156, 1194, 1210, 1215, 1241, 1250, 1263, 1269, 1291, 1296, 1320, 1352, 1365, 1382, 1384, 1396, 1418, 1438, 1489, 1496, 1500, 1505, 1514, 1516, 2979, 3039, 3042, 3050, 3088, 3098, 3102, 3105, 3114, 3581, 3814
Zero-point energy: 559.6 kJ/mol
Entropy at 298.15 K (vibrations below 60 cm^-1 counted as 60): 539.2 J/(mol K)
Rotational constants (GHz): 0.618, 0.270, 0.235

O[C@@H]1CCCN[C@]1(OCc1nnns1)C(F)(F)F, C8H11F3N4O2S

Vibrational wavenumbers, cm⁻¹: 18, 29, 60, 68, 104, 126, 153, 173, 198, 236, 253, 275, 293, 319, 357, 362, 399, 405, 439, 472, 508, 528, 542, 561, 578, 588, 635, 655, 666, 704, 749, 773, 800, 871, 908, 924, 932, 976, 1000, 1030, 1035, 1054, 1098, 1115, 1139, 1151, 1169, 1175, 1211, 1223, 1227, 1240, 1254, 1266, 1276, 1292, 1312, 1337, 1361, 1382, 1388, 1391, 1414, 1433, 1489, 1504, 1505, 1507, 1509, 1518, 2978, 3026, 3061, 3070, 3075, 3090, 3117, 3120, 3129, 3488, 3821
Zero-point energy: 559.9 kJ/mol
Entropy at 298.15 K (vibrations below 60 cm^-1 counted as 60): 536.6 J/(mol K)
Rotational constants (GHz): 0.720, 0.232, 0.217

CC[C@@H]1CCC=C1c1ccc(N)cc1, C13H17N

Vibrational wavenumbers, cm⁻¹: 34, 48, 86, 132, 135, 167, 230, 241, 273, 275, 301, 349, 370, 415, 441, 460, 511, 597, 623, 644, 651, 715, 737, 771, 787, 822, 828, 834, 850, 865, 898, 933, 953, 968, 973, 996, 1016, 1033, 1050, 1084, 1092, 1109, 1143, 1148, 1188, 1202, 1226, 1269, 1279, 1296, 1307, 1318, 1322, 1340, 1343, 1356, 1376, 1389, 1419, 1466, 1486, 1494, 1502, 1511, 1515, 1557, 1623, 1655, 1672, 1678, 3022, 3022, 3034, 3038, 3056, 3066, 3069, 3101, 3111, 3116, 3170, 3170, 3183, 3191, 3194, 3564, 3666
Zero-point energy: 712.7 kJ/mol
Entropy at 298.15 K (vibrations below 60 cm^-1 counted as 60): 473.3 J/(mol K)
Rotational constants (GHz): 1.569, 0.374, 0.351

CC(C)c1ncccc1C1CC1, C11H15N

Vibrational wavenumbers, cm⁻¹: 33, 65, 95, 145, 161, 226, 232, 264, 273, 299, 361, 416, 469, 521, 555, 582, 607, 708, 786, 801, 808, 823, 842, 914, 925, 933, 944, 968, 978, 997, 1052, 1057, 1082, 1084, 1104, 1124, 1136, 1140, 1174, 1197, 1205, 1223, 1253, 1275, 1306, 1353, 1376, 1394, 1405, 1412, 1469, 1472, 1490, 1493, 1499, 1506, 1516, 1523, 1615, 1635, 3032, 3035, 3077, 3106, 3109, 3120, 3129, 3143, 3145, 3151, 3169, 3185, 3208, 3230, 3244
Zero-point energy: 618.4 kJ/mol
Entropy at 298.15 K (vibrations below 60 cm^-1 counted as 60): 442.2 J/(mol K)
Rotational constants (GHz): 1.111, 0.928, 0.583